**Reaction energies (calculated, isolated molecules, 298.15 K, ±3 kJ/mol)**

reaction	type	heat of reaction (kJ/mol)	ΔG (kJ/mol)
C=NCC#N + methane, C → C=NC + acetonitrile, CC#N	exchange of groups with methane	-6.6	-10.6
C=NCC#N + chlorine, ClCl → C=NC(Cl)C#N + hydrogen chloride, Cl	chlorination of a saturated carbon	-109.5	-106.5
COC(=O)N1CCN(Cl)CC1 + water, O → methanol, CO + O=C(O)N1CCN(Cl)CC1	hydrolysis of the C(=O)-O bond	17.4	12.3
COC(=O)N1CCN(Cl)CC1 + chlorine, ClCl → O=C(OCCl)N1CCN(Cl)CC1 + hydrogen chloride, Cl	chlorination of a saturated carbon	-120.7	-117.4
CP(C)C1=CC(S(C)(=O)=O)C1 + chlorine, ClCl → CP(C)C1=CC(S(=O)(=O)CCl)C1 + hydrogen chloride, Cl	chlorination of a saturated carbon	-96.4	-93.0
CP(C)C1=CC(S(C)(=O)=O)C1 + water, O → CP(C)C1CC(S(C)(=O)=O)C1O	addition of water to the C=C bond	-60.6	-8.5